## Reaction enthalpies from bond strengths (calculated, isolated molecules, 298.15 K, bond dissociation enthalpies in kJ/mol, machine-learned potential, ±1.9 kJ/mol)

O=C(O)CC1=CC1 + C (methane) -> CCC(=O)O (propionic acid) + C1=CC1; broken C-C in O=C(O)CC1=CC1 403.1, C-H in C (methane) 438.0; formed C-C in CCC(=O)O (propionic acid) 362.8, C-H in C1=CC1 456.3; ΔH 841.1 - 819.1 = 22.0 kJ/mol